Computed isomers of C9H14O4 (gas phase, 298.15 K, ±0.2 kcal/mol):

{"isomer": "COCCC(=O)/C=C(\\O)CC(C)=O", "relative_enthalpy_kcal_per_mol": 0.0}
{"isomer": "COCCC(=O)/C=C(/O)CC(C)=O", "relative_enthalpy_kcal_per_mol": 5.8}